Bond strengths (computed, gas phase, 298.15 K, machine-learned potential, ±0.5 kcal/mol):

COCOC(=O)COC

bond: radicals formed, bond dissociation enthalpy (kcal/mol)
C-O: [CH2]C(=O)OCOC + C[O], 79.2
C-O: [CH3] + COCC(=O)OC[O], 82.3
C-O: COCOC(=O)C[O] + [CH3], 84.6
C-C: COCO[C]=O + [CH2]OC, 85.9
C-H: CO[CH]C(=O)OCOC + [H], 87.7
C-O: C[O] + [CH2]OC(=O)COC, 88.5
C-O: [CH2]OC + COCC([O])=O, 90.2
C-O: COC[O] + COC[C]=O, 95.2
C-H: [CH2]OCC(=O)OCOC + [H], 96.7
C-H: [CH2]OCOC(=O)COC + [H], 96.9
C-H: CO[CH]OC(=O)COC + [H], 97.9

COC1NCCCC1F

C-O: C[O] + FC1[CH]NCCC1, 81.4
C-O: [CH3] + [O]C1NCCCC1F, 84.5
C-H: CO[C]1NCCCC1F + [H], 92.5
C-H: COC1N[CH]CCC1F + [H], 93.7
C-H: [CH2]OC1NCCCC1F + [H], 96.1
N-H: COC1[N]CCCC1F + [H], 96.6
C-H: COC1NCCC[C]1F + [H], 99.4
C-H: COC1NC[CH]CC1F + [H], 100.2
C-H: COC1NCC[CH]C1F + [H], 100.4
C-F: COC1[CH]CCCN1 + [F], 115.6